Reaction enthalpies from bond strengths, computed (gas phase, 298.15 K, bond dissociation enthalpies in kcal/mol, machine-learned potential, ±0.6 kcal/mol)

CSCC(=O)c1cccc(N)c1 + chlorine (ClCl) -> Nc1cccc(Cl)c1 + CSCC(=O)Cl; broken C-C in CSCC(=O)c1cccc(N)c1 98.6, Cl-Cl in chlorine (ClCl) 57.8; formed C-Cl in Nc1cccc(Cl)c1 97.0, C-Cl in CSCC(=O)Cl 83.4; ΔH 156.4 - 180.4 = -24.0 kcal/mol

Nc1ccc(C=Cc2ccc(F)cc2)cc1 + chlorine (ClCl) -> Nc1ccc(Cl)cc1 + Fc1ccc(C=CCl)cc1; broken C-C in Nc1ccc(C=Cc2ccc(F)cc2)cc1 118.2, Cl-Cl in chlorine (ClCl) 57.8; formed C-Cl in Nc1ccc(Cl)cc1 97.6, C-Cl in Fc1ccc(C=CCl)cc1 94.3; ΔH 176.0 - 191.9 = -15.9 kcal/mol

CSC1(C=O)CCC1 + water (O) -> formic acid (O=CO) + methylthiocyclobutane (CSC1CCC1); broken C-C in CSC1(C=O)CCC1 79.4, O-H in water (O) 118.6; formed C-O in formic acid (O=CO) 109.2, C-H in methylthiocyclobutane (CSC1CCC1) 93.1; ΔH 198.0 - 202.3 = -4.3 kcal/mol